Bond strengths of CC(=O)c1csc(N(C)C)n1 (calculated, gas phase, 298.15 K, ±0.5 kcal/mol)

{"bond": "C-C", "radicals_formed": "[CH3] + CN(C)c1nc([C]=O)cs1", "bond_dissociation_enthalpy_kcal_per_mol": 87.6}
{"bond": "C-C", "radicals_formed": "C[C]=O + CN(C)c1n[c]cs1", "bond_dissociation_enthalpy_kcal_per_mol": 100.8}
{"bond": "C-N", "radicals_formed": "CC(=O)c1cs[c]n1 + C[N]C", "bond_dissociation_enthalpy_kcal_per_mol": 100.3}
{"bond": "C-N", "radicals_formed": "C[N]c1nc(C(C)=O)cs1 + [CH3]", "bond_dissociation_enthalpy_kcal_per_mol": 70.7}
{"bond": "C-H", "radicals_formed": "[CH2]C(=O)c1csc(N(C)C)n1 + [H]", "bond_dissociation_enthalpy_kcal_per_mol": 95.8}
{"bond": "C-H", "radicals_formed": "CC(=O)c1[c]sc(N(C)C)n1 + [H]", "bond_dissociation_enthalpy_kcal_per_mol": 120.0}
{"bond": "C-H", "radicals_formed": "[CH2]N(C)c1nc(C(C)=O)cs1 + [H]", "bond_dissociation_enthalpy_kcal_per_mol": 91.4}